Conformers of N#C[C@@H]1C[C@H]([N+](=O)[O-])[C@H]1CCc1nccc2cnccc12 (calculated, isolated molecules, atoms numbered as in the SMILES, hydrogens last, ±0.4 kJ/mol)

| conformer | shape | ΔE (kJ/mol) |
| --- | --- | --- |
| 1 | C4-C5-N6-O7 90°; C5-C9-C10-C11 -88°; C9-C10-C11-C12 72°; C10-C11-C12-N13 7° | 0.00 |
| 2 | C4-C5-N6-O7 31°; C5-C9-C10-C11 -177°; C9-C10-C11-C12 -71°; C10-C11-C12-N13 -24° | 3.44 |
| 3 | C4-C5-N6-O7 -34°; C5-C9-C10-C11 -61°; C9-C10-C11-C12 -65°; C10-C11-C12-N13 -14° | 4.18 |
| 4 | C4-C5-N6-O7 -43°; C5-C9-C10-C11 -66°; C9-C10-C11-C12 -59°; C10-C11-C12-N13 92° | 5.53 |
| 5 | C4-C5-N6-O7 144°; C5-C9-C10-C11 172°; C9-C10-C11-C12 69°; C10-C11-C12-N13 9° | 6.18 |